## Enthalpies of homolysis (computed, gas phase, 298.15 K, from a machine-learned potential, ±2 kJ/mol)

### CP(CC#N)n1cncc1S

bond	radicals formed	enthalpy of homolysis (kJ/mol)
C-H	CP(CC#N)n1cn[c]c1S + [H]	493.9
C-H	CP(CC#N)n1[c]ncc1S + [H]	483.9
C-C	[CH2]P(C)n1cncc1S + [C]#N	483.5
C-H	[CH2]P(CC#N)n1cncc1S + [H]	417.9
C-S	CP(CC#N)n1[c]cnc1 + [SH]	397.1
C-H	CP([CH]C#N)n1cncc1S + [H]	379.5
C-P	[CH3] + N#CC[P]n1cncc1S	320.9
S-H	CP(CC#N)n1cncc1[S] + [H]	301.7
N-P	C[P]CC#N + SC1=CN=C[N]1	275.2
C-P	C[P]n1cncc1S + [CH2]C#N	272.0

### C=Cc1ccc2ccccc2c1

bond	radicals formed	enthalpy of homolysis (kJ/mol)
C-C	[CH]=C + [c]1ccc2ccccc2c1	487.9
C-H	C=Cc1[c]c2ccccc2cc1 + [H]	474.6
C-H	C=Cc1ccc2ccc[c]c2c1 + [H]	473.3
C-H	C=Cc1ccc2[c]cccc2c1 + [H]	473.2
C-H	C=Cc1c[c]c2ccccc2c1 + [H]	472.6
C-H	C=Cc1ccc2c[c]ccc2c1 + [H]	472.1
C-H	C=Cc1ccc2cc[c]cc2c1 + [H]	471.9
C-H	C=Cc1[c]cc2ccccc2c1 + [H]	469.5
C-H	[CH]=Cc1ccc2ccccc2c1 + [H]	468.4
C-H	C=[C]c1ccc2ccccc2c1 + [H]	429.6